Tautomeric equilibria, computed (gas phase, 298.15 K, from a machine-learned potential, ±0.6 kcal/mol)

tautomer A,tautomer B,ΔH (A to B) (kcal/mol),ΔG (A to B) (kcal/mol),B at equilibrium (%)
FC(F)(F)c1ccnc(S)c1,FC(F)(F)c1cc[nH]c(=S)c1,1.7,2.1,3
C=CC(C#N)OC(=O)Cc1ccc(OC)cc1,C=CC(C#N)OC(O)=Cc1ccc(OC)cc1,23.2,23.1,<1
COC(=O)CC(CC#N)OC(C)=O,C=C(O)OC(CC#N)CC(=O)OC,27.6,28.0,<1
COC(=O)CC(CC#N)OC(C)=O,COC(O)=CC(CC#N)OC(C)=O,26.4,26.3,<1
COC(=O)CC(CC#N)OC(C)=O,C=C(O)OC(C=C(O)OC)CC#N,52.3,52.7,<1
CN(C)c1c[nH]c(-c2ccccc2)n1,CN(C)c1cnc(-c2ccccc2)[nH]1,2.9,2.9,<1
CC(=O)Oc1ccc2nc(O)[nH]c2c1,C=C(O)Oc1ccc2[nH]c(O)nc2c1,24.1,24.6,<1
CC(=O)Oc1ccc2nc(O)[nH]c2c1,C=C(O)Oc1ccc2[nH]c(=O)[nH]c2c1,13.2,13.5,<1
CC(=O)Oc1ccc2nc(O)[nH]c2c1,C=C(O)Oc1ccc2nc(O)[nH]c2c1,24.2,24.7,<1
CC(=O)Oc1ccc2nc(O)[nH]c2c1,CC(=O)Oc1ccc2[nH]c(=O)[nH]c2c1,-11.1,-11.3,>99
O=C(NC12CCCC1COCS2)n1ccc(F)c1,OC(=NC12CCCC1COCS2)n1ccc(F)c1,11.3,11.6,<1
O=C(NC1CCc2cscc2C1)NC1(F)CNSC1,OC(=NC1CCc2cscc2C1)NC1(F)CNSC1,18.0,17.6,<1
O=C(NC1CCc2cscc2C1)NC1(F)CNSC1,OC(=NC1(F)CNSC1)NC1CCc2cscc2C1,13.1,13.0,<1
CC(=O)NC1CCC(=O)C(CO)C1,C=C(O)NC1CCC(=O)C(CO)C1,26.9,28.1,<1
CC(=O)NC1CCC(=O)C(CO)C1,C=C(O)NC1CC=C(O)C(CO)C1,36.1,36.9,<1
CC(=O)NC1CCC(=O)C(CO)C1,CC(O)=NC1CCC(O)=C(CO)C1,21.8,22.0,<1
CC(=O)NC1CCC(=O)C(CO)C1,CC(O)=NC1CCC(=O)C(CO)C1,14.6,15.3,<1
NC(=O)CNC(=O)NCCO,NC(O)=CN=C(O)NCCO,35.8,35.3,<1
NC(=O)CNC(=O)NCCO,NC(=O)CN=C(O)NCCO,14.2,14.4,<1
NC(=O)CNC(=O)NCCO,N=C(O)CNC(O)=NCCO,22.7,23.8,<1
NC(=O)CNC(=O)NCCO,NC(O)=CNC(O)=NCCO,32.5,33.6,<1
Cc1nnsc1C=NO,CC1=NNSC1=C=NO,40.3,39.3,<1
Cc1nnsc1C=NO,Cc1nnsc1CN=O,19.6,18.7,<1
Cc1nnsc1C=NO,CC1=NNSC1=CN=O,28.2,28.5,<1
COC(=O)C(C)CCC(F)(F)F,COC(O)=C(C)CCC(F)(F)F,27.5,26.8,<1
NC(=O)CC(=O)C=C(O)C1CO1,NC(=O)C=C(O)CC(O)=C1CO1,22.5,22.1,<1
NC(=O)CC(=O)C=C(O)C1CO1,N=C(O)CC(=O)CC(O)=C1CO1,37.2,36.9,<1
NC(=O)CC(=O)C=C(O)C1CO1,NC(=O)CC(=O)CC(O)=C1CO1,22.9,22.3,<1
NC(=O)CC(=O)C=C(O)C1CO1,NC(O)=CC(O)=CC(=O)C1CO1,8.9,9.4,<1